Deprotonation enthalpies, calculated (gas phase, 298.15 K, machine-learned potential, ±0.5 kcal/mol)

CC(CCO)CCc1ccccc1

ion formed: atom, deprotonation enthalpy (kcal/mol)
- CC(CC[O-])CCc1ccccc1: O, 368.1

COCC(=O)N=CC(F)F

- CO[CH-]C(=O)N=CC(F)F: C, 346.4

SCCCBr

- [S-]CCCBr: S, 347.4

CS(=O)(=O)c1cc(Cl)n[nH]1

- CS(=O)(=O)c1cc(Cl)n[n-]1: N, 326.1
- [CH2-]S(=O)(=O)c1cc(Cl)n[nH]1: C, 350.7

C=CCC=CC(=O)C[N+](=O)[O-]

- C=CCC=CC(=O)[CH-][N+](=O)[O-]: C, 330.6

O=C(c1cccnn1)c1csc(OC(F)(F)F)c1S

- O=C(c1cccnn1)c1csc(OC(F)(F)F)c1[S-]: S, 328.8

COC(O)(F)CSC

- COC([O-])(F)CSC: O, 346.8

C=Cc1cc(C(=O)OC)[nH]n1

- C=Cc1cc(C(=O)OC)[n-]n1: N, 341.7

COc1cc(Cl)[nH]n1

- COc1cc(Cl)[n-]n1: N, 343.0

CC(=O)C1CC(C(F)(F)F)C(=O)O1

- CC(=O)C1C[C-](C(F)(F)F)C(=O)O1: C, 341.6
- [CH2-]C(=O)C1CC(C(F)(F)F)C(=O)O1: C, 345.3
- CC(=O)[C-]1CC(C(F)(F)F)C(=O)O1: C, 349.9